Calculated forces (eV/Å, ±0.009) and positions (Å), distorted molecules. Atoms in the order of the SMILES, hydrogens last

## NCN[C@H](Oc1ccccc1)C(=O)O

Energy above the relaxed shape: 0.592 eV

atom Fx Fy Fz x y z
N1 0.054 -0.057 -0.156 -2.123 -1.084 -2.342
C2 -1.197 0.485 0.860 -1.685 0.269 -2.609
N3 9.575 -1.039 -4.955 -1.769 1.225 -1.440
C4 -1.783 0.303 0.287 -0.570 1.118 -0.611
O5 0.092 0.061 -0.078 -0.603 -0.115 0.125
C6 0.024 -0.003 -0.018 0.554 -0.553 0.716
C7 -0.023 -0.008 0.011 0.509 -1.853 1.218
C8 0.012 -0.031 0.003 1.628 -2.398 1.825
C9 0.036 0.015 0.023 2.802 -1.656 1.936
C10 0.015 0.011 -0.010 2.835 -0.361 1.442
C11 0.007 -0.001 -0.004 1.715 0.205 0.831
C12 0.072 -0.108 0.056 -0.614 2.308 0.341
O13 0.040 0.089 0.003 0.245 3.141 0.435
O14 0.028 0.028 0.016 -1.750 2.321 1.057
H15 0.029 0.005 -0.019 -3.110 -1.104 -2.123
H16 0.015 0.007 0.012 -1.632 -1.458 -1.542
H17 0.035 -0.052 -0.055 -2.327 0.682 -3.385
H18 0.000 0.267 0.362 -0.671 0.236 -3.006
H19 -6.673 0.000 3.968 -2.542 1.255 -0.999
H20 -0.309 0.036 -0.290 0.362 1.173 -1.173
H21 0.000 0.003 -0.005 -0.408 -2.417 1.123
H22 -0.006 0.003 0.001 1.587 -3.407 2.208
H23 -0.025 0.006 -0.009 3.676 -2.082 2.407
H24 -0.012 -0.013 -0.001 3.735 0.231 1.530
H25 -0.005 0.007 0.004 1.765 1.224 0.477
H26 -0.001 -0.014 -0.006 -1.713 3.106 1.618

## C#CC/C=C/C=C/C=C\Cc1ccccc1

Energy above the relaxed shape: 0.908 eV

atom Fx Fy Fz x y z
C1 -4.499 0.006 0.543 -1.693 5.236 -1.507
C2 4.624 0.283 -0.207 -0.529 5.230 -1.624
C3 -1.387 -1.923 -0.518 0.948 5.279 -1.726
C4 -1.969 -4.064 0.769 1.592 3.937 -1.634
C5 1.137 4.724 -0.429 0.904 2.693 -1.428
C6 -0.627 -2.059 0.111 1.565 1.467 -1.326
C7 -1.130 0.123 0.582 0.922 0.284 -1.138
C8 1.140 2.375 -0.381 1.564 -1.020 -0.989
C9 -0.126 -2.427 -0.181 0.962 -2.154 -0.713
C10 -0.755 1.056 0.201 -0.495 -2.446 -0.550
C11 2.098 3.515 0.883 -0.858 -2.802 0.873
C12 -2.269 -3.986 -0.045 -1.484 -3.916 1.212
C13 1.237 1.475 -0.958 -1.797 -4.269 2.552
C14 -0.808 -0.441 -0.877 -1.379 -3.450 3.576
C15 1.094 1.812 0.066 -0.752 -2.273 3.259
C16 -0.237 -0.875 -1.228 -0.464 -1.919 1.952
H17 0.553 -0.037 -0.163 -2.758 5.250 -1.357
H18 0.474 1.302 1.189 1.375 5.884 -0.993
H19 0.238 0.842 -1.026 1.212 5.644 -2.683
H20 0.306 0.271 -0.087 2.661 3.857 -1.721
H21 -0.084 -0.048 -0.097 -0.169 2.729 -1.293
H22 1.393 0.219 -0.189 2.610 1.413 -1.408
H23 0.947 -0.103 -0.308 -0.183 0.335 -0.978
H24 -0.723 -0.205 0.026 2.667 -0.991 -1.085
H25 -0.138 0.164 0.232 1.602 -3.039 -0.680
H26 0.260 0.051 -0.334 -0.841 -3.277 -1.162
H27 0.166 -0.681 0.156 -1.066 -1.538 -0.853
H28 0.348 0.826 0.936 -1.801 -4.636 0.402
H29 -0.888 -1.537 0.174 -2.291 -5.152 2.775
H30 -0.041 -0.236 1.042 -1.649 -3.681 4.568
H31 -0.091 -0.253 -0.179 -0.448 -1.584 4.050
H32 -0.245 -0.171 0.297 0.096 -1.020 1.690